Geometry of CS(=O)(=O)[C@H]1SC[C@H](C#N)C[C@@]1(C#Cc1nscc1O)C(=O)O, C13H12N2O5S3, calculated (gas phase, Å, at the energy minimum)

Rotational constants (GHz): 0.379, 0.131, 0.119

35
CS(=O)(=O)[C@H]1SC[C@H](C#N)C[C@@]1(C#Cc1nscc1O)C(=O)O
C -0.2622 -4.0105 1.6723
S 0.8140 -2.6144 1.7403
O 2.0744 -2.9838 1.1669
O 0.7848 -2.0839 3.0740
C 0.0131 -1.4467 0.6023
S -1.5783 -0.8865 1.2329
C -1.0180 0.2309 2.5387
C -0.0071 1.2747 2.0555
C -0.6546 2.2824 1.2094
N -1.1560 3.0904 0.5548
C 1.2308 0.6679 1.3764
C 0.9284 -0.2607 0.1906
C 0.2592 0.4366 -0.9141
C -0.2726 0.9392 -1.8750
C -0.9039 1.5091 -3.0193
N -1.1028 0.7445 -4.0890
S -1.8015 1.6363 -5.2650
C -1.8774 3.0789 -4.3787
C -1.3432 2.8660 -3.1334
O -1.2328 3.8390 -2.2125
C 2.2684 -0.7525 -0.3948
O 3.3397 -0.3390 -0.0562
O 2.0668 -1.6376 -1.3776
H 0.1825 -4.7364 2.3498
H -1.2525 -3.7224 2.0107
H -0.2747 -4.3990 0.6578
H -0.2033 -2.0342 -0.2910
H -0.5762 -0.3485 3.3433
H -1.9250 0.7147 2.8976
H 0.3485 1.8118 2.9382
H 1.8860 1.4630 1.0280
H 1.7800 0.0994 2.1260
H -2.2926 3.9962 -4.7594
H -1.1797 3.4874 -1.3093
H 2.9379 -1.9123 -1.6901